Computed conformers (gas phase, atoms numbered as in the SMILES, hydrogens last, ±0.4 kJ/mol):

C1CCC[C@H]2[C@H](CC1)[C@H]1CCCCN[C@@H]21

conformer: shape | relative energy (kJ/mol)
- 1: differs in other angles | 0.0
- 2: differs in other angles | 9.0
- 3: differs in other angles | 13.8
- 4: differs in other angles | 15.8
- 5: differs in other angles | 18.0

C1CCC[C@H]2[C@@H](CC1)[C@H]1CCCCN[C@@H]21

- 1: differs in other angles | 0.0
- 2: differs in other angles | 7.2
- 3: differs in other angles | 18.8
- 4: differs in other angles | 31.9

c1nc(N[C@H]2C[C@@H]3[C@H]4CN[C@H]4O[C@H]3C2)c[nH]1

- 1: N2-C3-N4-C5 162°; C3-N4-C5-C6 81° | 0.0
- 2: N2-C3-N4-C5 -163°; C3-N4-C5-C6 65° | 0.7
- 3: N2-C3-N4-C5 159°; C3-N4-C5-C6 180° | 3.8
- 4: N2-C3-N4-C5 25°; C3-N4-C5-C6 63° | 4.1

CC(=O)N[C@](C)(c1ccncn1)[C@H](C(=O)O)[Si](C)(C)C

- 1: C1-C2-N4-C5 179°; C2-N4-C5-C6 54°; N4-C5-C7-C8 -9°; N4-C5-C13-C14 58°; C5-C13-C14-O15 -54°; hydrogen bond N4-H···O15 2.02 Å | 0.0
- 2: C1-C2-N4-C5 171°; C2-N4-C5-C6 173°; N4-C5-C7-C8 46°; N4-C5-C13-C14 -44°; C5-C13-C14-O15 -30° | 5.8
- 3: C1-C2-N4-C5 -180°; C2-N4-C5-C6 -46°; N4-C5-C7-C8 -179°; N4-C5-C13-C14 71°; C5-C13-C14-O15 -50°; hydrogen bond N4-H···N12 2.05 Å | 9.0
- 4: C1-C2-N4-C5 -175°; C2-N4-C5-C6 36°; N4-C5-C7-C8 51°; N4-C5-C13-C14 54°; C5-C13-C14-O15 -79°; hydrogen bond N4-H···O15 2.02 Å; hydrogen bond O16-H···N12 1.99 Å | 9.5

CC(=O)N[C@](C)(c1ccncn1)[C@@H](C(=O)O)[Si](C)(C)C

- 1: C1-C2-N4-C5 173°; C2-N4-C5-C6 -58°; N4-C5-C7-C8 180°; N4-C5-C13-C14 -105°; C5-C13-C14-O15 -125°; hydrogen bond N4-H···N12 1.97 Å; hydrogen bond O16-H···O3 1.62 Å | 0.0
- 2: C1-C2-N4-C5 168°; C2-N4-C5-C6 168°; N4-C5-C7-C8 25°; N4-C5-C13-C14 -69°; C5-C13-C14-O15 -132° | 16.9
- 3: C1-C2-N4-C5 -179°; C2-N4-C5-C6 -44°; N4-C5-C7-C8 170°; N4-C5-C13-C14 -56°; C5-C13-C14-O15 93°; hydrogen bond N4-H···N12 2.05 Å | 18.8
- 4: C1-C2-N4-C5 180°; C2-N4-C5-C6 -42°; N4-C5-C7-C8 152°; N4-C5-C13-C14 162°; C5-C13-C14-O15 -118°; hydrogen bond N4-H···N12 2.05 Å | 20.5
- 5: C1-C2-N4-C5 180°; C2-N4-C5-C6 63°; N4-C5-C7-C8 -25°; N4-C5-C13-C14 56°; C5-C13-C14-O15 -86°; hydrogen bond N4-H···O15 2.21 Å | 22.4

CSCNC(=O)CC(=O)O

- 1: C1-S2-C3-N4 67°; S2-C3-N4-C5 -108°; C3-N4-C5-O6 -5°; N4-C5-C7-C8 -143°; C5-C7-C8-O9 151°; hydrogen bond O10-H···O6 1.73 Å | 0.0
- 2: C1-S2-C3-N4 65°; S2-C3-N4-C5 -105°; C3-N4-C5-O6 -3°; N4-C5-C7-C8 11°; C5-C7-C8-O9 -18°; hydrogen bond N4-H···O9 1.95 Å | 0.2
- 3: C1-S2-C3-N4 -65°; S2-C3-N4-C5 104°; C3-N4-C5-O6 3°; N4-C5-C7-C8 -1°; C5-C7-C8-O9 5°; hydrogen bond N4-H···O9 1.94 Å | 0.2
- 4: C1-S2-C3-N4 -68°; S2-C3-N4-C5 107°; C3-N4-C5-O6 4°; N4-C5-C7-C8 -142°; C5-C7-C8-O9 152°; hydrogen bond O10-H···O6 1.73 Å | 0.7